## Calculated conformers (gas phase, atoms numbered as in the SMILES, hydrogens last, machine-learned potential, ±0.4 kJ/mol)

### C[C@H](CBr)OC(=O)Cc1cccs1

| conformer | shape | ΔE (kJ/mol) |
| --- | --- | --- |
| 1 | C1-C2-C3-Br4 69°; C1-C2-O5-C6 -159°; C2-O5-C6-O7 6°; O5-C6-C8-C9 79°; C6-C8-C9-C10 92° | 0.0 |
| 2 | C1-C2-C3-Br4 175°; C1-C2-O5-C6 -82°; C2-O5-C6-O7 -3°; O5-C6-C8-C9 -78°; C6-C8-C9-C10 -105° | 0.8 |
| 3 | C1-C2-C3-Br4 68°; C1-C2-O5-C6 -154°; C2-O5-C6-O7 -5°; O5-C6-C8-C9 -74°; C6-C8-C9-C10 -104° | 1.1 |
| 4 | C1-C2-C3-Br4 176°; C1-C2-O5-C6 -82°; C2-O5-C6-O7 -1°; O5-C6-C8-C9 -62°; C6-C8-C9-C10 101° | 1.9 |
| 5 | C1-C2-C3-Br4 -61°; C1-C2-O5-C6 -158°; C2-O5-C6-O7 -1°; O5-C6-C8-C9 -65°; C6-C8-C9-C10 96° | 1.9 |

### C[C@H](CC#N)OC(=O)CCCO

| conformer | shape | ΔE (kJ/mol) |
| --- | --- | --- |
| 1 | C1-C2-C3-C4 -60°; C1-C2-O6-C7 -161°; C2-O6-C7-O8 3°; O6-C7-C9-C10 54°; C7-C9-C10-C11 67° | 0.0 |
| 2 | C1-C2-C3-C4 -54°; C1-C2-O6-C7 -156°; C2-O6-C7-O8 5°; O6-C7-C9-C10 157°; C7-C9-C10-C11 -74°; hydrogen bond O12-H···O8 2.28 Å | 7.3 |
| 3 | C1-C2-C3-C4 63°; C1-C2-O6-C7 -83°; C2-O6-C7-O8 -3°; O6-C7-C9-C10 -156°; C7-C9-C10-C11 75° | 8.9 |
| 4 | C1-C2-C3-C4 63°; C1-C2-O6-C7 -82°; C2-O6-C7-O8 1°; O6-C7-C9-C10 159°; C7-C9-C10-C11 -77° | 9.0 |
| 5 | C1-C2-C3-C4 -59°; C1-C2-O6-C7 -161°; C2-O6-C7-O8 0°; O6-C7-C9-C10 -170°; C7-C9-C10-C11 69° | 9.7 |

### C[C@H](CC#N)OC(=O)CCO

| conformer | shape | ΔE (kJ/mol) |
| --- | --- | --- |
| 1 | C1-C2-C3-C4 -60°; C1-C2-O6-C7 -161°; C2-O6-C7-O8 -1°; O6-C7-C9-C10 171°; C7-C9-C10-O11 64°; hydrogen bond O11-H···O8 2.16 Å | 0.0 |
| 2 | C1-C2-C3-C4 63°; C1-C2-O6-C7 -159°; C2-O6-C7-O8 -2°; O6-C7-C9-C10 172°; C7-C9-C10-O11 64°; hydrogen bond O11-H···O8 2.16 Å | 1.4 |
| 3 | C1-C2-C3-C4 179°; C1-C2-O6-C7 -84°; C2-O6-C7-O8 3°; O6-C7-C9-C10 -168°; C7-C9-C10-O11 -64°; hydrogen bond O11-H···O8 2.15 Å | 3.2 |
| 4 | C1-C2-C3-C4 -63°; C1-C2-O6-C7 -161°; C2-O6-C7-O8 1°; O6-C7-C9-C10 53°; C7-C9-C10-O11 -77° | 7.9 |
| 5 | C1-C2-C3-C4 -58°; C1-C2-O6-C7 -160°; C2-O6-C7-O8 -1°; O6-C7-C9-C10 -49°; C7-C9-C10-O11 76° | 9.6 |